Proton affinities, computed (isolated molecules, 298.15 K, ±0.5 kcal/mol)

**CC(=O)OCNC(=O)CS**

| ion formed | atom | proton affinity (kcal/mol) |
| --- | --- | --- |
| CC(=O)OCNC(=[OH+])CS | O | 213.2 |

**[SiH3]N1C=CCC1**

| ion formed | atom | proton affinity (kcal/mol) |
| --- | --- | --- |
| [SiH3][NH+]1C=CCC1 | N | 217.0 |

**CN(C)c1ccc2nc(C(C)(C)C)[nH]c2c1**

| ion formed | atom | proton affinity (kcal/mol) |
| --- | --- | --- |
| CN(C)c1ccc2[nH+]c(C(C)(C)C)[nH]c2c1 | N | 241.6 |
| C[NH+](C)c1ccc2nc(C(C)(C)C)[nH]c2c1 | N | 230.6 |

**NC(C(=O)O)C(=O)OCBr**

| ion formed | atom | proton affinity (kcal/mol) |
| --- | --- | --- |
| [NH3+]C(C(=O)O)C(=O)OCBr | N | 212.8 |
| NC(C(=O)OCBr)C(O)=[OH+] | O | 200.9 |
| NC(C(=O)O)C(=[OH+])OCBr | O | 197.3 |

**O=C(OCCc1ccccc1)c1cccc(O)c1**

| ion formed | atom | proton affinity (kcal/mol) |
| --- | --- | --- |
| Oc1cccc(C(=[OH+])OCCc2ccccc2)c1 | O | 208.7 |
| O=C([OH+]CCc1ccccc1)c1cccc(O)c1 | O | 190.3 |
| O=C(OCCc1ccccc1)c1cccc([OH2+])c1 | O | 184.9 |

**CC(C)c1ccc(C=O)s1**

| ion formed | atom | proton affinity (kcal/mol) |
| --- | --- | --- |
| CC(C)c1ccc(C=[OH+])s1 | O | 209.8 |